Computed conformers (gas phase, atoms numbered as in the SMILES, hydrogens last, from a machine-learned potential, ±0.1 kcal/mol):

CC#C/C=C/C=C/C=C/c1cccs1

| conformer | shape | relative energy (kcal/mol) |
| --- | --- | --- |
| 1 | C4-C5-C6-C7 -180°; C6-C7-C8-C9 180°; C8-C9-C10-C11 -180° | 0.00 |
| 2 | C4-C5-C6-C7 -180°; C6-C7-C8-C9 -180°; C8-C9-C10-C11 0° | 1.08 |
| 3 | C4-C5-C6-C7 22°; C6-C7-C8-C9 -179°; C8-C9-C10-C11 180° | 3.33 |
| 4 | C4-C5-C6-C7 23°; C6-C7-C8-C9 -179°; C8-C9-C10-C11 5° | 4.43 |
| 5 | C4-C5-C6-C7 180°; C6-C7-C8-C9 -25°; C8-C9-C10-C11 -15° | 4.43 |

CC#C/C=C/C=C/C=C\c1cccs1

| conformer | shape | relative energy (kcal/mol) |
| --- | --- | --- |
| 1 | C4-C5-C6-C7 180°; C6-C7-C8-C9 180°; C8-C9-C10-C11 179° | 0.00 |
| 2 | C4-C5-C6-C7 -179°; C6-C7-C8-C9 -174°; C8-C9-C10-C11 33° | 0.73 |
| 3 | C4-C5-C6-C7 -180°; C6-C7-C8-C9 -175°; C8-C9-C10-C11 34° | 0.73 |
| 4 | C4-C5-C6-C7 -180°; C6-C7-C8-C9 -175°; C8-C9-C10-C11 34° | 0.73 |
| 5 | C4-C5-C6-C7 -23°; C6-C7-C8-C9 174°; C8-C9-C10-C11 -35° | 3.93 |

CC#C/C=C/C=C\C=C/c1cccs1

| conformer | shape | relative energy (kcal/mol) |
| --- | --- | --- |
| 1 | C4-C5-C6-C7 -179°; C6-C7-C8-C9 -175°; C8-C9-C10-C11 -172° | 0.00 |
| 2 | C4-C5-C6-C7 179°; C6-C7-C8-C9 172°; C8-C9-C10-C11 -32° | 0.46 |
| 3 | C4-C5-C6-C7 180°; C6-C7-C8-C9 172°; C8-C9-C10-C11 -32° | 0.46 |
| 4 | C4-C5-C6-C7 175°; C6-C7-C8-C9 -51°; C8-C9-C10-C11 -17° | 3.54 |

C=C[C@H](C#CC)O/C=C\CO

| conformer | shape | relative energy (kcal/mol) |
| --- | --- | --- |
| 1 | C1-C2-C3-C4 -5°; C2-C3-O7-C8 65°; C3-O7-C8-C9 -159°; C8-C9-C10-O11 39°; C9-C10-O11-H23 -48° | 0.00 |
| 2 | C1-C2-C3-C4 -118°; C2-C3-O7-C8 -174°; C3-O7-C8-C9 173°; C8-C9-C10-O11 -120°; C9-C10-O11-H23 57° | 0.39 |
| 3 | C1-C2-C3-C4 -118°; C2-C3-O7-C8 -173°; C3-O7-C8-C9 -171°; C8-C9-C10-O11 -113°; C9-C10-O11-H23 56° | 0.44 |
| 4 | C1-C2-C3-C4 -122°; C2-C3-O7-C8 -70°; C3-O7-C8-C9 166°; C8-C9-C10-O11 -122°; C9-C10-O11-H23 55° | 0.66 |
| 5 | C1-C2-C3-C4 -121°; C2-C3-O7-C8 -71°; C3-O7-C8-C9 -178°; C8-C9-C10-O11 120°; C9-C10-O11-H23 -56° | 0.70 |

CS(=O)(=O)COC(=O)C[N+](=O)[O-]

| conformer | shape | relative energy (kcal/mol) |
| --- | --- | --- |
| 1 | C1-S2-C5-O6 -59°; S2-C5-O6-C7 -95°; C5-O6-C7-O8 -13°; O6-C7-C9-N10 -2°; C7-C9-N10-O11 -82° | 0.00 |
| 2 | C1-S2-C5-O6 65°; S2-C5-O6-C7 -100°; C5-O6-C7-O8 -2°; O6-C7-C9-N10 -74°; C7-C9-N10-O11 162° | 0.52 |
| 3 | C1-S2-C5-O6 107°; S2-C5-O6-C7 -75°; C5-O6-C7-O8 -7°; O6-C7-C9-N10 166°; C7-C9-N10-O11 -80° | 0.57 |
| 4 | C1-S2-C5-O6 -111°; S2-C5-O6-C7 75°; C5-O6-C7-O8 3°; O6-C7-C9-N10 -49°; C7-C9-N10-O11 135° | 0.97 |

Cc1cccc(/C=C/CC(=O)O)c1

| conformer | shape | relative energy (kcal/mol) |
| --- | --- | --- |
| 1 | C5-C6-C7-C8 161°; C7-C8-C9-C10 -130°; C8-C9-C10-O11 -14°; C9-C10-O12-H24 178° | 0.00 |
| 2 | C5-C6-C7-C8 15°; C7-C8-C9-C10 130°; C8-C9-C10-O11 16°; C9-C10-O12-H24 -178° | 0.03 |
| 3 | C5-C6-C7-C8 -3°; C7-C8-C9-C10 -130°; C8-C9-C10-O11 -15°; C9-C10-O12-H24 178° | 0.04 |
| 4 | C5-C6-C7-C8 -18°; C7-C8-C9-C10 -133°; C8-C9-C10-O11 -18°; C9-C10-O12-H24 178° | 0.06 |
| 5 | C5-C6-C7-C8 -11°; C7-C8-C9-C10 -116°; C8-C9-C10-O11 122°; C9-C10-O12-H24 179° | 0.32 |